Calculated bonds broken and formed (gas phase, 298.15 K, bond dissociation enthalpies in kJ/mol, from a machine-learned potential, ±3 kJ/mol)

CN(COc1ccccc1)[N+](=O)[O-] + chloromethane (CCl) -> methane (C) + CN(COc1ccccc1Cl)[N+](=O)[O-]
Broken: H-C in CN(COc1ccccc1)[N+](=O)[O-] 471.9, C-Cl in chloromethane (CCl) 349.7
Formed: H-C in methane (C) 438.0, C-Cl in CN(COc1ccccc1Cl)[N+](=O)[O-] 398.0
ΔH = 821.6 - 836.0 = -14.4 kJ/mol

CN(Cc1ccc(C(F)(F)F)cc1)[N+](=O)[O-] + methane (C) -> CCc1ccc(C(F)(F)F)cc1 + CN[N+](=O)[O-]
Broken: C-N in CN(Cc1ccc(C(F)(F)F)cc1)[N+](=O)[O-] 302.4, C-H in methane (C) 438.0
Formed: C-C in CCc1ccc(C(F)(F)F)cc1 325.4, N-H in CN[N+](=O)[O-] 419.1
ΔH = 740.4 - 744.5 = -4.1 kJ/mol